Computed positions (Å), displacements from the relaxed shape (Å), forces (eV/Å, ±0.009) and work on the way back, half of force times distance (eV), a distorted molecule. Atoms in the order of the SMILES, hydrogens last

N#Cc1ccc([C@@H](CN)CC2CCC2)cc1

atom x y z dx dy dz Fx Fy Fz work
N1 0.033 4.141 -4.127 0.030 0.037 0.003 -0.490 -2.259 2.289 0.046
C2 -0.155 3.285 -3.324 0.023 0.042 0.051 0.515 1.398 -2.099 0.018
C3 -0.406 2.170 -2.404 -0.006 -0.007 0.039 2.443 1.434 -4.348 0.097
C4 -1.209 2.368 -1.431 0.037 -0.001 -0.079 -5.449 0.295 8.465 0.435
C5 -1.503 1.331 -0.376 -0.048 0.000 0.078 6.089 -0.194 -8.993 0.497
C6 -0.856 0.128 -0.646 -0.029 0.031 -0.027 -0.325 -2.165 2.410 0.061
C7 -1.088 -1.052 0.381 -0.032 -0.028 0.015 1.292 2.360 -0.104 0.054
C8 -1.735 -2.182 -0.295 0.018 0.022 0.014 -0.954 -2.269 -0.623 0.038
N9 -3.015 -1.773 -0.837 0.031 0.020 0.009 -0.301 0.682 -0.768 0.001
C10 0.239 -1.496 1.014 -0.002 -0.023 -0.029 0.177 -0.695 0.855 0.005
C11 0.938 -0.473 1.870 0.028 -0.077 -0.001 -1.136 2.265 0.891 0.104
C12 1.734 0.711 1.202 0.014 -0.027 0.010 -1.171 1.131 -0.384 0.025
C13 2.676 0.683 2.422 -0.039 0.019 0.054 3.478 -2.266 -3.719 0.190
C14 2.242 -0.736 2.670 0.047 0.026 0.022 -1.815 -2.200 1.121 0.059
C15 0.018 -0.142 -1.734 0.011 -0.060 -0.008 -2.322 4.541 0.339 0.150
C16 0.156 0.941 -2.597 -0.070 -0.002 0.035 3.228 -3.324 -2.616 0.155
H17 -1.721 3.307 -1.153 0.012 -0.017 0.059 0.586 -0.236 -0.924 0.022
H18 -2.124 1.471 0.336 -0.009 -0.008 -0.055 -4.017 0.971 4.767 0.117
H19 -1.767 -0.619 1.155 -0.031 0.032 0.018 0.455 -0.623 -0.380 0.020
H20 -2.005 -2.959 0.468 -0.076 0.016 0.026 0.697 0.352 -0.676 0.032
H21 -1.116 -2.644 -1.138 -0.038 -0.011 -0.077 -0.178 0.431 1.374 0.052
H22 -2.824 -1.136 -1.622 0.092 0.004 -0.012 -0.439 -0.412 0.403 0.023
H23 -3.485 -2.588 -1.211 0.056 0.001 0.014 -0.088 0.149 -0.119 0.003
H24 0.013 -2.357 1.671 0.002 -0.033 -0.021 0.005 0.155 -0.240 0.000
H25 0.961 -1.882 0.286 0.013 -0.043 -0.005 -0.249 0.086 -0.235 0.003
H26 0.163 0.005 2.580 -0.023 -0.039 0.017 1.027 -0.665 -0.897 0.006
H27 2.217 0.314 0.282 0.040 -0.064 0.013 -0.126 0.485 0.546 0.014
H28 1.169 1.698 0.974 -0.050 0.015 -0.016 0.977 -1.702 0.232 0.039
H29 2.455 1.277 3.181 0.022 -0.071 0.015 -1.379 2.808 3.110 0.092
H30 3.796 0.822 2.208 0.022 0.033 0.057 -1.542 -0.157 0.235 0.013
H31 2.752 -1.495 2.114 -0.022 0.007 0.022 0.933 -0.185 -0.448 0.016
H32 2.077 -1.210 3.688 -0.019 -0.122 0.007 0.389 1.020 -0.853 0.069
H33 0.502 -1.027 -1.917 0.001 0.007 -0.039 0.858 -1.960 -0.184 0.003
H34 0.825 0.736 -3.520 -0.050 -0.062 -0.037 -1.170 0.753 1.570 0.023

Sum of the work: 2.484 eV. Energy above the relaxed shape: 2.411 eV